Vibrations of C[S@](=O)[C@@H](CO)Cc1ccc(C#N)cc1, C11H13NO2S, computed (isolated molecules, harmonic)

Frequencies (harmonic, cm-1): 37, 38, 53, 61, 127, 141, 168, 189, 200, 232, 253, 286, 314, 350, 361, 409, 423, 444, 490, 548, 561, 616, 654, 661, 664, 702, 721, 762, 830, 857, 868, 872, 939, 952, 955, 976, 993, 1001, 1042, 1070, 1084, 1123, 1132, 1184, 1200, 1206, 1220, 1238, 1266, 1311, 1328, 1334, 1354, 1364, 1398, 1446, 1453, 1467, 1473, 1492, 1513, 1548, 1612, 1660, 2280, 3026, 3044, 3051, 3055, 3092, 3113, 3155, 3161, 3175, 3192, 3208, 3210, 3690
Zero-point energy: 584.2 kJ/mol
Entropy at 298.15 K (vibrations below 60 cm^-1 counted as 60): 513.5 J/(mol K)
Rotational constants (GHz): 1.571, 0.227, 0.214